Computed bonds broken and formed (gas phase, 298.15 K, bond dissociation enthalpies in kJ/mol, machine-learned potential, ±2 kJ/mol)

CC(=O)NCC#CCS(C)(=O)=O + CCl (chloromethane) -> CC#CCS(C)(=O)=O + CC(=O)NCCl; broken C-C in CC(=O)NCC#CCS(C)(=O)=O 503, C-Cl in CCl (chloromethane) 350; formed C-C in CC#CCS(C)(=O)=O 533, C-Cl in CC(=O)NCCl 323; ΔH 853 - 856 = -3 kJ/mol